## Electron affinities of radicals, computed (isolated molecules, 298.15 K, from a machine-learned potential, ±2 kJ/mol)

radical                   anion                      electron affinity (kJ/mol)
[O]Cc1ccncc1[N+](=O)[O-]  O=[N+]([O-])c1cnccc1C[O-]  259
[CH2]C(=O)NCC=NCC(=O)O    [CH2-]C(=O)NCC=NCC(=O)O    221
CC(=O)[N]CC=NCC(=O)O      CC(=O)[N-]CC=NCC(=O)O      332
CC(=O)NCC=N[CH]C(=O)O     CC(=O)NCC=N[CH-]C(=O)O     222
CC(=O)NCC=NCC([O])=O      CC(=O)NCC=NCC(=O)[O-]      396
[CH2]C(=O)NCSCN(C)C       [CH2-]C(=O)NCSCN(C)C       179
CC(=O)[N]CSCN(C)C         CC(=O)[N-]CSCN(C)C         288